Conformers (computed, gas phase, atoms numbered as in the SMILES, hydrogens last, from a machine-learned potential, ±0.4 kJ/mol):

**COCc1cccc(CCl)c1**

conformer,shape,ΔE (kJ/mol)
1,C1-O2-C3-C4 69°; O2-C3-C4-C5 -139°; C7-C8-C9-Cl10 84°,0.00
2,C1-O2-C3-C4 69°; O2-C3-C4-C5 47°; C7-C8-C9-Cl10 -93°,0.20
3,C1-O2-C3-C4 -69°; O2-C3-C4-C5 -47°; C7-C8-C9-Cl10 -96°,0.57
4,C1-O2-C3-C4 180°; O2-C3-C4-C5 -172°; C7-C8-C9-Cl10 85°,2.00
5,C1-O2-C3-C4 178°; O2-C3-C4-C5 -42°; C7-C8-C9-Cl10 -94°,2.56

**O=C(CC(F)(F)F)O/N=C/[SiH3]**

conformer,shape,ΔE (kJ/mol)
1,O1-C2-C3-C4 0°; C2-C3-C4-F5 -61°; O1-C2-O8-N9 -179°; C2-O8-N9-C10 -178°,0.00
2,O1-C2-C3-C4 86°; C2-C3-C4-F5 180°; O1-C2-O8-N9 -1°; C2-O8-N9-C10 -179°,0.91
3,O1-C2-C3-C4 108°; C2-C3-C4-F5 -172°; O1-C2-O8-N9 1°; C2-O8-N9-C10 -174°,0.93
4,O1-C2-C3-C4 -91°; C2-C3-C4-F5 -61°; O1-C2-O8-N9 -175°; C2-O8-N9-C10 -174°,2.93
5,O1-C2-C3-C4 0°; C2-C3-C4-F5 -61°; O1-C2-O8-N9 -180°; C2-O8-N9-C10 -180°,3.74

**O=C(CC(F)(F)F)O/N=C\[SiH3]**

conformer,shape,ΔE (kJ/mol)
1,O1-C2-C3-C4 0°; C2-C3-C4-F5 -61°; O1-C2-O8-N9 -180°; C2-O8-N9-C10 180°,0.00
2,O1-C2-C3-C4 107°; C2-C3-C4-F5 -52°; O1-C2-O8-N9 1°; C2-O8-N9-C10 -172°,1.43
3,O1-C2-C3-C4 102°; C2-C3-C4-F5 67°; O1-C2-O8-N9 1°; C2-O8-N9-C10 -171°,1.49
4,O1-C2-C3-C4 -91°; C2-C3-C4-F5 -180°; O1-C2-O8-N9 -175°; C2-O8-N9-C10 -173°,3.54

**C=C/C=C/C(=O)SC**

conformer,shape,ΔE (kJ/mol)
1,C1-C2-C3-C4 180°; C3-C4-C5-O6 -1°; C4-C5-S7-C8 180°,0.00
2,C1-C2-C3-C4 180°; C3-C4-C5-O6 180°; C4-C5-S7-C8 -180°,3.20
3,C1-C2-C3-C4 -31°; C3-C4-C5-O6 -1°; C4-C5-S7-C8 180°,12.74
4,C1-C2-C3-C4 -31°; C3-C4-C5-O6 176°; C4-C5-S7-C8 179°,16.31

**C=C/C=C\C(=O)SC**

conformer,shape,ΔE (kJ/mol)
1,C1-C2-C3-C4 180°; C3-C4-C5-O6 0°; C4-C5-S7-C8 180°,0.00
2,C1-C2-C3-C4 -177°; C3-C4-C5-O6 -152°; C4-C5-S7-C8 178°,12.84
3,C1-C2-C3-C4 -15°; C3-C4-C5-O6 9°; C4-C5-S7-C8 180°,23.55
4,C1-C2-C3-C4 40°; C3-C4-C5-O6 -110°; C4-C5-S7-C8 -180°,27.89

**OCNc1cccc(F)c1**

conformer,shape,ΔE (kJ/mol)
1,H11-O1-C2-N3 64°; O1-C2-N3-C4 -67°; C2-N3-C4-C5 158°,0.00
2,H11-O1-C2-N3 48°; O1-C2-N3-C4 82°; C2-N3-C4-C5 -23°,1.37
3,H11-O1-C2-N3 172°; O1-C2-N3-C4 -67°; C2-N3-C4-C5 171°,7.61
4,H11-O1-C2-N3 -62°; O1-C2-N3-C4 179°; C2-N3-C4-C5 164°,9.14